Cube of single atoms of Al and O, Al8O10, calculated

Start (Å):
O (-0.07, -0.01, -0.01); O (3.31, -0.04, -0.08); Al (3.39, 1.44, 0.14); O (3.32, 2.99, -0.04); Al (2.11, 3.29, 0.00); O (0.44, 3.45, 0.02); Al (-0.07, 2.28, 0.11); O (0.08, 0.17, 2.46); Al (2.32, 0.01, 3.37); O (3.42, 0.66, 3.39); Al (3.40, 2.13, 3.37); O (3.06, 3.31, 3.38); Al (1.40, 3.40, 3.37); O (-0.07, 3.12, 3.38); Al (-0.04, 1.63, 3.35); O (3.34, -0.06, 1.73); Al (3.36, 3.34, 1.73); O (-0.01, 3.36, 1.73)

Relaxed: Al8O10
Energy released: 59.9 eV, ±2%


House of single atoms of Cl and Na, Na9Cl7

Start (Å):
Cl (-5.67, 0.08, -0.15); Cl (-2.93, -0.08, -0.07); Na (-0.53, 0.05, -0.07); Cl (2.33, -0.05, -0.03); Cl (4.98, 0.11, 0.11); Na (5.68, 1.99, 0.03); Na (5.64, 4.62, -0.09); Cl (5.64, 7.33, 0.01); Cl (4.09, 9.25, -0.08); Na (2.15, 11.14, -0.01); Cl (0.30, 12.99, 0.08); Na (-1.60, 11.64, -0.04); Na (-3.62, 9.79, 0.03); Na (-5.33, 7.92, -0.07); Na (-5.79, 5.40, 0.05); Na (-5.66, 2.80, 0.04)

Relaxed: Na9Cl7
Energy released: 20.0 eV, ±2%

Relaxed positions (Å):
Cl (-1.61, 0.77, -3.55); Cl (-1.94, 3.04, -0.38); Na (-0.03, 2.40, -2.39); Cl (2.02, 3.30, -1.12); Cl (2.06, 4.93, 2.48); Na (3.54, 4.83, 0.29); Na (0.30, 4.21, 0.67); Cl (-0.49, 6.53, -0.52); Cl (0.73, 9.23, 1.84); Na (2.56, 7.47, 2.48); Cl (3.84, 7.42, 0.15); Na (1.48, 8.26, -0.49); Na (-1.61, 8.16, 1.38); Na (-5.08, 7.77, 0.94); Na (-2.96, 5.53, -0.41); Na (-3.14, 1.14, -1.64)


Star of single atoms of H, H20

Start (Å):
H (-0.37, 2.89, -0.09); H (-0.77, 1.83, -0.05); H (-1.08, 0.65, 0.03); H (-1.39, -0.43, 0.02); H (-1.84, -1.37, -0.06); H (-2.09, -2.67, -0.00); H (-1.09, -2.34, 0.05); H (-0.10, -1.58, -0.03); H (0.82, -0.92, 0.04); H (1.82, -0.25, -0.02); H (2.78, 0.37, 0.02); H (3.68, 1.18, -0.00); H (1.68, 1.30, -0.04); H (0.49, 1.38, 0.03); H (-1.86, 1.18, 0.10); H (-3.07, 1.19, 0.01); H (-2.76, 0.49, -0.11); H (1.03, -2.27, -0.01); H (2.00, -2.92, 0.06); H (1.74, -1.43, -0.02)

Relaxed: 10 H2 (hydrogen)
Energy released: 17.3 eV, ±2%